## Bonds broken and formed (calculated, isolated molecules, 298.15 K, bond dissociation enthalpies in kcal/mol, ±0.6 kcal/mol)

N#CCC(Br)CCc1ccc(Cl)cc1 + hydrogen chloride, Cl -> ClCCc1ccc(Cl)cc1 + N#CCCBr: ΔH 10.4 kcal/mol
  broken: C-C in N#CCC(Br)CCc1ccc(Cl)cc1 92.4, Cl-H in hydrogen chloride, Cl 103.0
  formed: C-Cl in ClCCc1ccc(Cl)cc1 85.2, C-H in N#CCCBr 99.8